Interaction energies (calculated, gas phase, molecules kept rigid in the shapes that they have in contact, zero with the same shapes far apart, machine-learned potential, ±0.1 kcal/mol)

pyridine (c1ccncc1) and formamide (NC=O), N···H:

| distance (Å) | interaction energy (kcal/mol) |
| --- | --- |
| 1.58 | -3.6 |
| 1.78 | -8.4 |
| 1.98 | -9.5 |
| 2.18 | -8.9 |
| 2.38 | -7.7 |
| 2.68 | -5.9 |
| 2.98 | -4.3 |
| 3.48 | -2.6 |
| 3.98 | -1.6 |
| 4.98 | -0.7 |
| 5.98 | -0.3 |
| 7.98 | -0.1 |

C=C/C=C/N and water (O), N···H:

| distance (Å) | interaction energy (kcal/mol) |
| --- | --- |
| 1.63 | -1.8 |
| 1.83 | -4.7 |
| 2.03 | -5.4 |
| 2.23 | -5.0 |
| 2.43 | -4.4 |
| 2.73 | -3.3 |
| 3.03 | -2.4 |
| 3.53 | -1.5 |
| 4.03 | -0.9 |
| 5.03 | -0.4 |
| 6.03 | -0.2 |
| 8.03 | -0.1 |

N#CC/C=C/O and water (O), H···O:

| distance (Å) | interaction energy (kcal/mol) |
| --- | --- |
| 1.46 | -2.6 |
| 1.66 | -6.8 |
| 1.86 | -7.7 |
| 2.06 | -7.3 |
| 2.26 | -6.3 |
| 2.56 | -4.9 |
| 2.86 | -3.7 |
| 3.36 | -2.4 |
| 3.86 | -1.6 |
| 4.86 | -0.8 |
| 5.86 | -0.4 |
| 7.86 | -0.2 |

CC=C=CS and acetic acid (CC(=O)O), S···O:

| distance (Å) | interaction energy (kcal/mol) |
| --- | --- |
| 3.06 | -2.8 |
| 3.26 | -4.9 |
| 3.46 | -5.4 |
| 3.66 | -5.1 |
| 3.86 | -4.5 |
| 4.16 | -3.6 |
| 4.46 | -2.7 |
| 4.96 | -1.7 |
| 5.46 | -1.1 |
| 6.46 | -0.4 |
| 7.46 | -0.2 |
| 9.46 | -0.1 |

ClCC1=CC1 and benzonitrile (N#Cc1ccccc1), C···C:

| distance (Å) | interaction energy (kcal/mol) |
| --- | --- |
| 2.97 | -2.0 |
| 3.17 | -4.0 |
| 3.37 | -4.5 |
| 3.57 | -4.2 |
| 3.77 | -3.7 |
| 4.07 | -2.8 |
| 4.37 | -2.1 |
| 4.87 | -1.3 |
| 5.37 | -0.8 |
| 6.37 | -0.3 |
| 7.37 | -0.2 |
| 9.37 | -0.1 |

CC(=N)OCCl and acetylene (C#C), N···H:

| distance (Å) | interaction energy (kcal/mol) |
| --- | --- |
| 1.87 | -1.7 |
| 2.07 | -3.5 |
| 2.27 | -3.9 |
| 2.47 | -3.7 |
| 2.67 | -3.2 |
| 2.97 | -2.4 |
| 3.27 | -1.7 |
| 3.77 | -1.0 |
| 4.27 | -0.5 |
| 5.27 | -0.2 |
| 6.27 | -0.1 |
| 8.27 | 0.0 |